Conformers (computed, gas phase, atoms numbered as in the SMILES, hydrogens last, ±0.4 kJ/mol)

CC/N=C(/Cc1cccs1)OC:

conformer: shape | energy above the lowest (kJ/mol)
- 1: C1-C2-N3-C4 -85°; N3-C4-C5-C6 -107°; C4-C5-C6-C7 26°; N3-C4-O11-C12 -168° | 0.00
- 2: C1-C2-N3-C4 -177°; N3-C4-C5-C6 -104°; C4-C5-C6-C7 32°; N3-C4-O11-C12 -175° | 0.10
- 3: C1-C2-N3-C4 -86°; N3-C4-C5-C6 -104°; C4-C5-C6-C7 -139°; N3-C4-O11-C12 -171° | 0.79
- 4: C1-C2-N3-C4 177°; N3-C4-C5-C6 -103°; C4-C5-C6-C7 -137°; N3-C4-O11-C12 -174° | 0.88
- 5: C1-C2-N3-C4 86°; N3-C4-C5-C6 -105°; C4-C5-C6-C7 29°; N3-C4-O11-C12 -175° | 1.29

CC/N=C(\Cc1cccs1)OC:

- 1: C1-C2-N3-C4 -107°; N3-C4-C5-C6 78°; C4-C5-C6-C7 -117°; N3-C4-O11-C12 -3° | 0.00
- 2: C1-C2-N3-C4 -98°; N3-C4-C5-C6 -93°; C4-C5-C6-C7 122°; N3-C4-O11-C12 4° | 2.03
- 3: C1-C2-N3-C4 -173°; N3-C4-C5-C6 -85°; C4-C5-C6-C7 115°; N3-C4-O11-C12 3° | 2.51
- 4: C1-C2-N3-C4 -97°; N3-C4-C5-C6 -101°; C4-C5-C6-C7 -105°; N3-C4-O11-C12 3° | 3.28
- 5: C1-C2-N3-C4 -95°; N3-C4-C5-C6 -99°; C4-C5-C6-C7 -77°; N3-C4-O11-C12 3° | 3.59

C[C@H]1C[C@H]1/C=C/C1CC1:

- 1: C3-C4-C5-C6 -22°; C5-C6-C7-C8 -145° | 0.00
- 2: C3-C4-C5-C6 -149°; C5-C6-C7-C8 94° | 2.22
- 3: C3-C4-C5-C6 -19°; C5-C6-C7-C8 96° | 5.02
- 4: C3-C4-C5-C6 152°; C5-C6-C7-C8 34° | 14.52

C[C@H]1C[C@@H]1/C=C\C1CC1:

- 1: C3-C4-C5-C6 -120°; C5-C6-C7-C8 138° | 0.00
- 2: C3-C4-C5-C6 155°; C5-C6-C7-C8 120° | 0.35
- 3: C3-C4-C5-C6 142°; C5-C6-C7-C8 -123° | 0.35
- 4: C3-C4-C5-C6 52°; C5-C6-C7-C8 150° | 0.81

COC(CC(=O)O)OC:

- 1: C1-O2-C3-C4 167°; O2-C3-C4-C5 -73°; C3-C4-C5-O6 -27°; C4-C5-O7-H16 178°; O2-C3-O8-C9 -62° | 0.00
- 2: C1-O2-C3-C4 178°; O2-C3-C4-C5 -172°; C3-C4-C5-O6 17°; C4-C5-O7-H16 -178°; O2-C3-O8-C9 116° | 1.26
- 3: C1-O2-C3-C4 -60°; O2-C3-C4-C5 -175°; C3-C4-C5-O6 -132°; C4-C5-O7-H16 179°; O2-C3-O8-C9 66° | 2.31
- 4: C1-O2-C3-C4 170°; O2-C3-C4-C5 -68°; C3-C4-C5-O6 -136°; C4-C5-O7-H16 -4°; O2-C3-O8-C9 -64°; hydrogen bond O7-H···O2 1.83 Å | 4.58
- 5: C1-O2-C3-C4 -169°; O2-C3-C4-C5 71°; C3-C4-C5-O6 32°; C4-C5-O7-H16 -178°; O2-C3-O8-C9 -154° | 4.73

OB(O)[C@H]1C[C@]2(OC(F)(F)F)SCO[C@H](Cl)[C@H]2N1C(F)(F)F:

- 1: H23-O1-B2-O3 -177°; O1-B2-O3-H24 1°; O1-B2-C4-C5 -136°; C5-C6-O7-C8 -82°; C6-O7-C8-F9 -88°; C5 on C6 equatorial; O7 on C6 axial; Cl16 on C15 equatorial; N18 on C17 equatorial | 0.00
- 2: H23-O1-B2-O3 -178°; O1-B2-O3-H24 2°; O1-B2-C4-C5 -115°; C5-C6-O7-C8 -56°; C6-O7-C8-F9 -37° | 1.94
- 3: H23-O1-B2-O3 -178°; O1-B2-O3-H24 -176°; O1-B2-C4-C5 54°; C5-C6-O7-C8 -90°; C6-O7-C8-F9 159°; hydrogen bond O3-H···N18 2.28 Å | 13.91
- 4: H23-O1-B2-O3 2°; O1-B2-O3-H24 -2°; O1-B2-C4-C5 41°; C5-C6-O7-C8 -90°; C6-O7-C8-F9 39° | 19.01